# Reaction enthalpies from bond strengths (calculated, gas phase, 298.15 K, bond dissociation enthalpies in kcal/mol, ±0.5 kcal/mol)

NC(=O)CCC(=O)O + Br -> O=C(O)CCC(=O)Br + N: ΔH 9.9 kcal/mol
  broken: C-N in NC(=O)CCC(=O)O 99.9, Br-H in Br 87.2
  formed: C-Br in O=C(O)CCC(=O)Br 70.0, N-H in N 107.2

CCC(=O)NCCl + N -> CCN + O=CNCCl: ΔH 16.5 kcal/mol
  broken: C-C in CCC(=O)NCCl 88.6, N-H in N 107.2
  formed: C-N in CCN 85.1, C-H in O=CNCCl 94.2